Conformers, calculated (isolated molecules, atoms numbered as in the SMILES, hydrogens last, machine-learned potential, ±0.4 kJ/mol)

**C#CCC(=O)N(c1ccccc1)C(F)F**

conformer: shape | relative energy (kJ/mol)
1: C2-C3-C4-O5 -94°; C3-C4-N6-C7 4°; C4-N6-C7-C8 -87°; C4-N6-C13-F14 -117° | 0.00
2: C2-C3-C4-O5 99°; C3-C4-N6-C7 -5°; C4-N6-C7-C8 -88°; C4-N6-C13-F14 -125° | 0.03

**COC[SiH2]CB(O)O**

1: C1-O2-C3-Si4 -82°; O2-C3-Si4-C5 -56°; C3-Si4-C5-B6 73°; Si4-C5-B6-O7 -56°; C5-B6-O7-H18 6°; hydrogen bond O7-H···O2 1.84 Å | 0.00
2: C1-O2-C3-Si4 167°; O2-C3-Si4-C5 -63°; C3-Si4-C5-B6 45°; Si4-C5-B6-O7 -104°; C5-B6-O7-H18 179° | 9.77
3: C1-O2-C3-Si4 -83°; O2-C3-Si4-C5 -56°; C3-Si4-C5-B6 74°; Si4-C5-B6-O7 -56°; C5-B6-O7-H18 5°; hydrogen bond O7-H···O2 1.85 Å | 10.67

**C[C@H](O)C(=O)CC=O**

1: C1-C2-O3-H13 -119°; C1-C2-C4-O5 116°; C2-C4-C6-C7 106°; C4-C6-C7-O8 -126°; hydrogen bond O3-H···O5 2.02 Å | 0.00
2: C1-C2-O3-H13 -124°; C1-C2-C4-O5 120°; C2-C4-C6-C7 -138°; C4-C6-C7-O8 138°; hydrogen bond O3-H···O5 2.01 Å | 1.59
3: C1-C2-O3-H13 -55°; C1-C2-C4-O5 -51°; C2-C4-C6-C7 -74°; C4-C6-C7-O8 26°; hydrogen bond O3-H···O8 2.09 Å | 2.15
4: C1-C2-O3-H13 -135°; C1-C2-C4-O5 131°; C2-C4-C6-C7 -56°; C4-C6-C7-O8 6°; hydrogen bond O3-H···O5 2.01 Å | 4.18
5: C1-C2-O3-H13 -130°; C1-C2-C4-O5 126°; C2-C4-C6-C7 -54°; C4-C6-C7-O8 110°; hydrogen bond O3-H···O5 2.01 Å | 4.63

**O=CC[C@H](CC1CC1)c1ccncc1**

1: O1-C2-C3-C4 -6°; C2-C3-C4-C5 -72°; C3-C4-C5-C6 173°; C4-C5-C6-C7 -151°; C3-C4-C9-C10 61° | 0.00
2: O1-C2-C3-C4 10°; C2-C3-C4-C5 -167°; C3-C4-C5-C6 174°; C4-C5-C6-C7 90°; C3-C4-C9-C10 -121° | 3.00
3: O1-C2-C3-C4 -22°; C2-C3-C4-C5 -83°; C3-C4-C5-C6 57°; C4-C5-C6-C7 -91°; C3-C4-C9-C10 -123° | 4.99
4: O1-C2-C3-C4 -134°; C2-C3-C4-C5 179°; C3-C4-C5-C6 62°; C4-C5-C6-C7 79°; C3-C4-C9-C10 48° | 7.62
5: O1-C2-C3-C4 -133°; C2-C3-C4-C5 -174°; C3-C4-C5-C6 -62°; C4-C5-C6-C7 161°; C3-C4-C9-C10 -158° | 8.10

**CO[C@](O)(CCC#N)c1ccc(N)cc1**

1: C1-O2-C3-O4 -63°; O2-C3-O4-H19 -55°; O2-C3-C5-C6 -179°; C3-C5-C6-C7 -176°; O2-C3-C9-C10 -131° | 0.00
2: C1-O2-C3-O4 59°; O2-C3-O4-H19 70°; O2-C3-C5-C6 -57°; C3-C5-C6-C7 180°; O2-C3-C9-C10 -168° | 2.16
3: C1-O2-C3-O4 -55°; O2-C3-O4-H19 86°; O2-C3-C5-C6 62°; C3-C5-C6-C7 180°; O2-C3-C9-C10 29° | 3.13
4: C1-O2-C3-O4 -58°; O2-C3-O4-H19 81°; O2-C3-C5-C6 180°; C3-C5-C6-C7 179°; O2-C3-C9-C10 -145° | 5.31
5: C1-O2-C3-O4 -57°; O2-C3-O4-H19 81°; O2-C3-C5-C6 180°; C3-C5-C6-C7 -179°; O2-C3-C9-C10 -146° | 5.79

**COCC(=O)CCC(=O)[N+](=O)[O-]**

1: C1-O2-C3-C4 174°; O2-C3-C4-O5 163°; C3-C4-C6-C7 -68°; C4-C6-C7-C8 69°; C6-C7-C8-O9 -113° | 0.00
2: C1-O2-C3-C4 -178°; O2-C3-C4-O5 -168°; C3-C4-C6-C7 176°; C4-C6-C7-C8 -66°; C6-C7-C8-O9 -18° | 0.78
3: C1-O2-C3-C4 75°; O2-C3-C4-O5 -149°; C3-C4-C6-C7 -174°; C4-C6-C7-C8 67°; C6-C7-C8-O9 10° | 2.48
4: C1-O2-C3-C4 -78°; O2-C3-C4-O5 152°; C3-C4-C6-C7 -175°; C4-C6-C7-C8 66°; C6-C7-C8-O9 18° | 4.81
5: C1-O2-C3-C4 180°; O2-C3-C4-O5 -180°; C3-C4-C6-C7 179°; C4-C6-C7-C8 180°; C6-C7-C8-O9 -1° | 6.71